**Tautomers, calculated (isolated molecules, 298.15 K, from a machine-learned potential, ±0.018 eV)**

| tautomer A | tautomer B | ΔH (A to B) (eV) | ΔG (A to B) (eV) | B at equilibrium (%) |
| --- | --- | --- | --- | --- |
| CCOC(=O)C1=CC=CC(=S)C1 | CCOC(=O)c1cccc(S)c1 | -1.069 | -1.065 | >99 |
| CC(O)=CSCC1CC1 | CC(=O)CSCC1CC1 | -0.266 | -0.275 | >99 |
| C=C(O)CSCC1CC1 | CC(=O)CSCC1CC1 | -0.459 | -0.487 | >99 |
| CC=NC=C(O)O | CC=NCC(=O)O | -0.690 | -0.698 | >99 |